## Enthalpies of isomers of C6H11FN2S, calculated (gas phase, 298.15 K, machine-learned potential, ±0.009 eV)

| isomer | enthalpy above the lowest of these (eV) |
| --- | --- |
| F[C@@]12CCN[C@H]1CNCS2 | 0.000 |
| F[C@@]12CCN[C@@H]1CNCS2 | 0.158 |